Isomers of C21H17NO2 (calculated, gas phase, 298.15 K, ±1.4 kJ/mol):

isomer: ΔH relative to the lowest isomer listed (kJ/mol)
- C=Cc1ccc2ccc(/N=C/c3ccccc3)cc2c1C(=O)OC: 0.0
- C=Cc1ccc2ccc(/N=C\c3ccccc3)cc2c1C(=O)OC: 17.8